Computed geometry (isolated molecules, Å, at the energy minimum)

17
C5H8O4
H -1.4815 0.5021 1.4955
H -1.5405 -1.4442 0.1566
H 1.9250 1.3672 0.4254
O -0.4574 1.2370 -2.4408
H 1.0871 -0.8157 -1.1592
H 0.5201 1.7316 2.1059
C -0.3935 0.6886 -1.3783
O -0.6815 1.2965 -0.2089
O -0.5797 -1.6017 -2.1092
C 0.6311 0.7184 1.7152
H -0.5110 -1.1453 -2.9543
O 1.8289 0.5855 0.9730
C -0.0046 -0.7612 -1.1415
H 0.7014 0.0317 2.5581
C -0.5373 -1.0317 0.2501
C -0.5868 0.3600 0.8910
H 0.0804 -1.7188 0.8213

Structure: O=C1O[C@H](CO)C[C@H]1O

17
C5H8O3S
H -1.7687 0.6858 0.4254
O -0.2296 -2.2000 1.1754
H -1.1048 -0.1467 -1.7482
O 0.1391 0.6063 1.1972
H 0.0972 1.9253 -1.3392
H 2.8175 1.6320 -1.5698
H -1.6894 -1.0597 2.1080
C -0.3366 -0.1627 -0.9798
H 0.4512 -1.8068 1.7273
C -1.3035 -1.2895 1.1121
C 1.0589 1.1869 0.3888
O 2.0257 1.7488 0.8072
C -0.9185 -0.0005 0.4200
H 0.2132 -1.1017 -1.0350
C 0.6264 1.0121 -1.0582
H -2.0961 -1.7731 0.5424
S 2.0179 0.7432 -2.1734

Structure: O=C1O[C@H](CO)C[C@@H]1S

18
C5H7NO5
H 2.7107 0.2227 1.3767
C -0.5704 -0.5632 0.5083
C 1.9175 -0.4759 1.1021
C 0.6200 0.2872 0.9456
O -3.2940 0.0888 -1.5672
C -1.3671 0.4182 -0.3224
H -1.1225 -0.9676 1.3516
H -0.2168 -1.3700 -0.1316
O -1.4924 -0.9636 -2.1749
H 2.4447 -0.5788 -0.7559
O -0.3863 2.0704 -1.8324
N -2.1176 -0.2077 -1.4515
H 0.4080 0.8432 1.8610
O 0.8067 1.2506 -0.1164
H 1.8039 -1.1977 1.9101
H -2.0956 0.9960 0.2403
C -0.2967 1.3529 -0.8879
O 2.2479 -1.2057 -0.0554

Structure: O=C1O[C@H](CO)C[C@@H]1[N+](=O)[O-]

25
C11H11BrO2
H -3.1384 0.1032 2.4438
Br 1.8520 2.2970 -3.4900
O 1.2469 -1.0971 -3.2616
C 0.3564 1.5678 -1.1469
H -0.3165 1.1239 -3.2161
H -3.2821 -2.2757 1.7709
O 1.7424 -0.3282 -1.2141
C -2.2839 -0.3889 2.0011
H 2.4233 1.4734 -0.5123
C -2.3641 -1.7244 1.6250
C 1.2818 0.4820 1.0117
H 2.1489 -0.0901 1.3443
H -1.0408 1.3559 2.1084
C -1.0999 0.3164 1.8105
C 0.0169 -0.2988 1.2456
C 1.2056 -0.2225 -2.4507
H -1.3091 -3.3883 0.7722
C -0.0722 -1.6428 0.8773
H 0.3532 2.6439 -0.9982
H 0.7856 -2.1318 0.4368
H -0.5896 1.1513 -0.7946
C 1.5158 0.8713 -0.4402
C 0.5618 1.1483 -2.5843
H 1.2610 1.4033 1.5971
C -1.2548 -2.3490 1.0640

Structure: O=C1O[C@H](Cc2ccccc2)C[C@H]1Br

28
C12H11F3O2
H -1.1586 -2.7217 -0.1090
H -0.2424 0.3036 -2.0786
C 2.8106 -0.4700 1.4328
C -1.0586 2.8286 -0.4901
C 0.5718 -1.4713 0.0807
H -1.8801 0.9671 -2.0841
H 1.6403 -0.7194 3.2157
F -0.3470 3.2478 -1.5482
H -2.5253 -1.1771 -1.4208
C -1.6817 -0.7950 -0.8498
F -2.3449 3.0822 -0.7587
H 3.7296 -0.3588 -0.5047
C 1.7286 -1.1230 -0.6179
H 1.7595 -1.2449 -1.6934
C -0.8170 1.3589 -0.2528
H -0.3971 -2.2996 -1.6391
C -1.1203 0.4908 -1.4668
F -0.7038 3.5739 0.5496
C 2.8413 -0.6243 0.0510
C 1.6692 -0.8311 2.1413
O -2.2141 -0.4005 0.4286
C -1.7251 0.7930 0.8354
H 0.2137 1.2490 0.0870
C -0.6631 -1.9165 -0.6521
H -0.3285 -1.6033 2.0251
H 3.6727 -0.0800 1.9545
O -1.9894 1.2736 1.8942
C 0.5597 -1.3321 1.4702

Structure: O=C1O[C@H](Cc2ccccc2)C[C@H]1C(F)(F)F

25
C11H11ClO2
H 0.6166 -2.7562 1.3864
C 0.7326 1.7034 -1.9824
Cl -3.3763 -1.4594 -0.4787
C 1.1667 0.5251 -1.3847
C -1.6693 -0.6697 1.4930
H -0.1609 3.4085 0.8036
H 2.1362 -1.5160 -0.0296
C 0.2451 2.7426 -1.1971
H 1.5470 -0.2805 -2.0006
H 0.7749 1.8092 -3.0572
H -1.1624 -3.0264 -0.1111
H -1.5147 -0.0539 -0.5387
O -2.4537 -0.0746 2.1641
H 0.6095 1.3172 1.8569
C 1.1177 0.3662 0.0007
C -0.6951 -2.0482 -0.2051
C -1.7445 -0.9712 -0.0007
H -0.0976 3.6572 -1.6592
O -0.5152 -1.1796 1.9853
C 0.6474 1.4246 0.7811
C 0.2742 -1.8159 0.9594
H -0.2072 -1.9823 -1.1740
H 2.0320 -0.7785 1.5660
C 1.4867 -0.9446 0.6363
C 0.2103 2.6029 0.1864

Structure: O=C1O[C@H](Cc2ccccc2)C[C@H]1Cl